Reaction enthalpies from bond strengths, calculated (gas phase, 298.15 K, bond dissociation enthalpies in kcal/mol, ±0.5 kcal/mol)

CC(=O)OC(C)Cc1ccc(N)cc1 + C → CC(C)=O + CC(O)Cc1ccc(N)cc1
Broken: C-O in CC(=O)OC(C)Cc1ccc(N)cc1 101.2, C-H in C 104.7
Formed: C-C in CC(C)=O 84.2, O-H in CC(O)Cc1ccc(N)cc1 107.2
ΔH = 205.9 - 191.4 = 14.5 kcal/mol

N#CCC(=N)N + O → N=C(N)O + CC#N
Broken: C-C in N#CCC(=N)N 81.5, O-H in O 118.6
Formed: C-O in N=C(N)O 107.2, C-H in CC#N 96.3
ΔH = 200.1 - 203.5 = -3.4 kcal/mol